Computed conformers (isolated molecules, atoms numbered as in the SMILES, hydrogens last, ±0.4 kJ/mol):

**CP(C)/C=C/[C@@H]1C[C@@H]1O**

conformer  shape                                                    energy above the lowest (kJ/mol)
1          C1-P2-C4-C5 130°; C4-C5-C6-C7 -147°; C7-C8-O9-H22 -143°  0.0
2          C1-P2-C4-C5 19°; C4-C5-C6-C7 -146°; C7-C8-O9-H22 -146°   2.7
3          C1-P2-C4-C5 132°; C4-C5-C6-C7 10°; C7-C8-O9-H22 -71°     4.4
4          C1-P2-C4-C5 50°; C4-C5-C6-C7 -143°; C7-C8-O9-H22 74°     14.1

**CP(C)/C=C\[C@@H]1C[C@H]1O**

conformer  shape                                                    energy above the lowest (kJ/mol)
1          C1-P2-C4-C5 -129°; C4-C5-C6-C7 -141°; C7-C8-O9-H22 -73°  0.0
2          C1-P2-C4-C5 79°; C4-C5-C6-C7 -138°; C7-C8-O9-H22 145°    0.7
3          C1-P2-C4-C5 -77°; C4-C5-C6-C7 -159°; C7-C8-O9-H22 -75°   1.7
4          C1-P2-C4-C5 -170°; C4-C5-C6-C7 135°; C7-C8-O9-H22 152°   4.3
5          C1-P2-C4-C5 126°; C4-C5-C6-C7 37°; C7-C8-O9-H22 -73°     8.5